# Conformers of C=CC[Si](C)(C)C[C@@H](C)[C@@]1(F)Nc2nnsc2[C@@H]1C (calculated, isolated molecules, atoms numbered as in the SMILES, hydrogens last, ±0.4 kJ/mol)

| conformer | shape | energy above the lowest (kJ/mol) |
| --- | --- | --- |
| 1 | C1-C2-C3-Si4 114°; C2-C3-Si4-C5 60°; C3-Si4-C7-C8 84°; Si4-C7-C8-C9 83°; C7-C8-C10-F11 -174° | 0.00 |
| 2 | C1-C2-C3-Si4 112°; C2-C3-Si4-C5 -177°; C3-Si4-C7-C8 -83°; Si4-C7-C8-C9 60°; C7-C8-C10-F11 176° | 0.47 |
| 3 | C1-C2-C3-Si4 100°; C2-C3-Si4-C5 -65°; C3-Si4-C7-C8 47°; Si4-C7-C8-C9 70°; C7-C8-C10-F11 -179° | 0.62 |
| 4 | C1-C2-C3-Si4 102°; C2-C3-Si4-C5 -64°; C3-Si4-C7-C8 -54°; Si4-C7-C8-C9 99°; C7-C8-C10-F11 -177° | 2.14 |
| 5 | C1-C2-C3-Si4 -103°; C2-C3-Si4-C5 -54°; C3-Si4-C7-C8 161°; Si4-C7-C8-C9 67°; C7-C8-C10-F11 58° | 3.06 |